Relaxed molecules, calculated positions (nm). Atoms in the order of the SMILES, hydrogens last

## CC(C)/C=C\[C@H](C=O)[C@H]1CO1

| atom | x (nm) | y (nm) | z (nm) |
| --- | --- | --- | --- |
| C1 | 0.1664 | -0.0331 | -0.2226 |
| C2 | 0.1483 | -0.0600 | -0.0733 |
| C3 | 0.2646 | -0.1429 | -0.0190 |
| C4 | 0.0190 | -0.1322 | -0.0503 |
| C5 | -0.0876 | -0.0912 | 0.0189 |
| C6 | -0.1025 | 0.0388 | 0.0934 |
| C7 | -0.1058 | 0.0082 | 0.2417 |
| O8 | -0.1998 | 0.0306 | 0.3139 |
| C9 | -0.2255 | 0.1135 | 0.0499 |
| C10 | -0.2301 | 0.2591 | 0.0514 |
| O11 | -0.2115 | 0.1875 | -0.0715 |
| H12 | 0.1662 | -0.1269 | -0.2785 |
| H13 | 0.2615 | 0.0169 | -0.2412 |
| H14 | 0.0861 | 0.0295 | -0.2611 |
| H15 | 0.1469 | 0.0358 | -0.0213 |
| H16 | 0.3597 | -0.0932 | -0.0385 |
| H17 | 0.2554 | -0.1588 | 0.0883 |
| H18 | 0.2674 | -0.2407 | -0.0675 |
| H19 | 0.0125 | -0.2294 | -0.0984 |
| H20 | -0.1739 | -0.1567 | 0.0243 |
| H21 | -0.0152 | 0.1019 | 0.0755 |
| H22 | -0.0143 | -0.0398 | 0.2808 |
| H23 | -0.3190 | 0.0595 | 0.0588 |
| H24 | -0.1432 | 0.3143 | 0.0852 |
| H25 | -0.3253 | 0.3094 | 0.0611 |

## CS/C(=C/C(C)=O)C1CC1

| atom | x (nm) | y (nm) | z (nm) |
| --- | --- | --- | --- |
| C1 | 0.0164 | -0.3034 | 0.0323 |
| S2 | 0.0689 | -0.1885 | -0.0969 |
| C3 | 0.0251 | -0.0345 | -0.0216 |
| C4 | 0.1255 | 0.0537 | -0.0016 |
| C5 | 0.1095 | 0.1930 | 0.0460 |
| C6 | 0.2378 | 0.2718 | 0.0569 |
| O7 | 0.0023 | 0.2427 | 0.0751 |
| C8 | -0.1173 | -0.0050 | 0.0063 |
| C9 | -0.2056 | 0.0362 | -0.1096 |
| C10 | -0.2303 | -0.0934 | -0.0394 |
| H11 | 0.0800 | -0.2928 | 0.1197 |
| H12 | 0.0276 | -0.4035 | -0.0088 |
| H13 | -0.0874 | -0.2868 | 0.0594 |
| H14 | 0.2265 | 0.0216 | -0.0231 |
| H15 | 0.3060 | 0.2223 | 0.1261 |
| H16 | 0.2162 | 0.3722 | 0.0917 |
| H17 | 0.2874 | 0.2757 | -0.0401 |
| H18 | -0.1337 | 0.0520 | 0.0963 |
| H19 | -0.1616 | 0.0308 | -0.2081 |
| H20 | -0.2721 | 0.1195 | -0.0927 |
| H21 | -0.2056 | -0.1830 | -0.0943 |
| H22 | -0.3156 | -0.1007 | 0.0263 |

## Cc1ccc([C@H](C)CC=O)cc1

| atom | x (nm) | y (nm) | z (nm) |
| --- | --- | --- | --- |
| C1 | -0.2534 | 0.0026 | 0.3357 |
| C2 | -0.1694 | 0.0036 | 0.2111 |
| C3 | -0.2147 | 0.0647 | 0.0945 |
| C4 | -0.1384 | 0.0628 | -0.0218 |
| C5 | -0.0143 | -0.0003 | -0.0253 |
| C6 | 0.0684 | -0.0015 | -0.1517 |
| C7 | 0.0922 | -0.1438 | -0.2020 |
| C8 | 0.2007 | 0.0717 | -0.1307 |
| C9 | 0.2727 | 0.1082 | -0.2576 |
| O10 | 0.2279 | 0.0939 | -0.3687 |
| C11 | 0.0313 | -0.0613 | 0.0917 |
| C12 | -0.0449 | -0.0592 | 0.2078 |
| H13 | -0.3159 | 0.0914 | 0.3415 |
| H14 | -0.3192 | -0.0844 | 0.3375 |
| H15 | -0.1911 | -0.0013 | 0.4249 |
| H16 | -0.3108 | 0.1146 | 0.0944 |
| H17 | -0.1757 | 0.1112 | -0.1112 |
| H18 | 0.0129 | 0.0528 | -0.2285 |
| H19 | 0.1483 | -0.2017 | -0.1286 |
| H20 | -0.0026 | -0.1946 | -0.2192 |
| H21 | 0.1481 | -0.1427 | -0.2954 |
| H22 | 0.2695 | 0.0130 | -0.0689 |
| H23 | 0.1855 | 0.1654 | -0.0759 |
| H24 | 0.3727 | 0.1530 | -0.2435 |
| H25 | 0.1274 | -0.1113 | 0.0928 |
| H26 | -0.0071 | -0.1068 | 0.2974 |

## N#CCOC(=S)Cc1ccccc1

| atom | x (nm) | y (nm) | z (nm) |
| --- | --- | --- | --- |
| N1 | -0.3114 | -0.1259 | -0.3472 |
| C2 | -0.2113 | -0.1556 | -0.2978 |
| C3 | -0.0830 | -0.1943 | -0.2392 |
| O4 | -0.0876 | -0.1576 | -0.1016 |
| C5 | 0.0219 | -0.1829 | -0.0286 |
| S6 | 0.1567 | -0.2550 | -0.0840 |
| C7 | 0.0026 | -0.1293 | 0.1107 |
| C8 | 0.0272 | 0.0199 | 0.1121 |
| C9 | -0.0772 | 0.1094 | 0.0891 |
| C10 | -0.0532 | 0.2463 | 0.0874 |
| C11 | 0.0755 | 0.2948 | 0.1082 |
| C12 | 0.1801 | 0.2059 | 0.1308 |
| C13 | 0.1560 | 0.0690 | 0.1324 |
| H14 | -0.0673 | -0.3017 | -0.2492 |
| H15 | -0.0011 | -0.1429 | -0.2893 |
| H16 | 0.0723 | -0.1800 | 0.1767 |
| H17 | -0.0995 | -0.1508 | 0.1422 |
| H18 | -0.1773 | 0.0716 | 0.0728 |
| H19 | -0.1349 | 0.3149 | 0.0701 |
| H20 | 0.0941 | 0.4012 | 0.1072 |
| H21 | 0.2802 | 0.2430 | 0.1473 |
| H22 | 0.2373 | -0.0003 | 0.1495 |

## CS(=O)(=O)[C@H](O)CC(=O)CCC(=O)O

| atom | x (nm) | y (nm) | z (nm) |
| --- | --- | --- | --- |
| C1 | -0.2620 | -0.1810 | 0.0231 |
| S2 | -0.1053 | -0.2556 | -0.0073 |
| O3 | -0.1290 | -0.3855 | -0.0654 |
| O4 | -0.0251 | -0.2435 | 0.1111 |
| C5 | -0.0295 | -0.1573 | -0.1427 |
| O6 | 0.0223 | -0.2463 | -0.2371 |
| C7 | 0.0829 | -0.0716 | -0.0893 |
| C8 | 0.0375 | 0.0357 | 0.0059 |
| O9 | -0.0775 | 0.0746 | 0.0084 |
| C10 | 0.1422 | 0.0911 | 0.0994 |
| C11 | 0.1065 | 0.2294 | 0.1492 |
| C12 | 0.1074 | 0.3284 | 0.0361 |
| O13 | 0.1383 | 0.3035 | -0.0776 |
| O14 | 0.0699 | 0.4511 | 0.0763 |
| H15 | -0.2465 | -0.0775 | 0.0519 |
| H16 | -0.3224 | -0.1892 | -0.0666 |
| H17 | -0.3060 | -0.2387 | 0.1041 |
| H18 | -0.1104 | -0.0959 | -0.1833 |
| H19 | -0.0274 | -0.3290 | -0.2296 |
| H20 | 0.1578 | -0.1347 | -0.0416 |
| H21 | 0.1314 | -0.0219 | -0.1737 |
| H22 | 0.1491 | 0.0202 | 0.1824 |
| H23 | 0.2388 | 0.0909 | 0.0489 |
| H24 | 0.1767 | 0.2639 | 0.2252 |
| H25 | 0.0072 | 0.2308 | 0.1941 |
| H26 | 0.0732 | 0.5077 | -0.0019 |

## CP(C)[C@H](Cc1ccc(C#N)cc1)N=O

| atom | x (nm) | y (nm) | z (nm) |
| --- | --- | --- | --- |
| C1 | 0.2694 | -0.2117 | 0.1321 |
| P2 | 0.2024 | -0.0605 | 0.2112 |
| C3 | 0.3482 | 0.0505 | 0.1995 |
| C4 | 0.0936 | 0.0069 | 0.0738 |
| C5 | -0.0334 | -0.0762 | 0.0583 |
| C6 | -0.1350 | -0.0086 | -0.0300 |
| C7 | -0.2149 | 0.0935 | 0.0216 |
| C8 | -0.3071 | 0.1594 | -0.0583 |
| C9 | -0.3203 | 0.1230 | -0.1925 |
| C10 | -0.4151 | 0.1909 | -0.2760 |
| N11 | -0.4916 | 0.2460 | -0.3432 |
| C12 | -0.2414 | 0.0208 | -0.2453 |
| C13 | -0.1495 | -0.0442 | -0.1641 |
| N14 | 0.1773 | 0.0182 | -0.0468 |
| O15 | 0.1602 | -0.0703 | -0.1280 |
| H16 | 0.1901 | -0.2849 | 0.1184 |
| H17 | 0.3176 | -0.1927 | 0.0362 |
| H18 | 0.3427 | -0.2546 | 0.2005 |
| H19 | 0.3953 | 0.0491 | 0.1015 |
| H20 | 0.3179 | 0.1525 | 0.2231 |
| H21 | 0.4202 | 0.0188 | 0.2749 |
| H22 | 0.0716 | 0.1097 | 0.1035 |
| H23 | -0.0755 | -0.0915 | 0.1578 |
| H24 | -0.0078 | -0.1739 | 0.0176 |
| H25 | -0.2055 | 0.1213 | 0.1259 |
| H26 | -0.3691 | 0.2380 | -0.0178 |
| H27 | -0.2522 | -0.0068 | -0.3491 |
| H28 | -0.0878 | -0.1228 | -0.2052 |